Proton affinities, calculated (gas phase, 298.15 K, ±0.02 eV):

COCC(=O)C=CO:

| ion formed | atom | proton affinity (eV) |
| --- | --- | --- |
| COCC(=[OH+])C=CO | O | 9.002 |

Cc1cccc(NO)c1:

| ion formed | atom | proton affinity (eV) |
| --- | --- | --- |
| Cc1cccc([NH2+]O)c1 | N | 9.093 |

CCC(=O)NCC#N:

| ion formed | atom | proton affinity (eV) |
| --- | --- | --- |
| CCC(=[OH+])NCC#N | O | 8.809 |

N#Cc1nc(F)c[nH]1:

| ion formed | atom | proton affinity (eV) |
| --- | --- | --- |
| N#Cc1[nH]cc(F)[nH+]1 | N | 8.680 |
| [NH+]#Cc1nc(F)c[nH]1 | N | 7.987 |

OC=C(O)CC(F)F:

| ion formed | atom | proton affinity (eV) |
| --- | --- | --- |
| OC=C([OH2+])CC(F)F | O | 8.037 |
| OC(=C[OH2+])CC(F)F | O | 7.878 |